## Bond dissociation enthalpy by substituent (calculated, isolated molecules, 298.15 K, ±2 kJ/mol)

substituent: molecule; product; bond dissociation enthalpy (kJ/mol)
dimethylamino: CN(C)c1cccc(Cl)c1; CN(C)c1c[c]cc(Cl)c1 + [H]; 470.2
tert-butyl: CC(C)(C)c1cccc(Cl)c1; CC(C)(C)c1c[c]cc(Cl)c1 + [H]; 470.9
isopropyl: CC(C)c1cccc(Cl)c1; CC(C)c1c[c]cc(Cl)c1 + [H]; 471.4
amino: Nc1cccc(Cl)c1; Nc1c[c]cc(Cl)c1 + [H]; 471.5
methyl: Cc1cccc(Cl)c1; Cc1c[c]cc(Cl)c1 + [H]; 471.6
methoxy: COc1cccc(Cl)c1; COc1c[c]cc(Cl)c1 + [H]; 472.0
H: Clc1ccccc1 (chlorobenzene); Clc1c[c]ccc1 + [H]; 472.2
fluoromethyl: FCc1cccc(Cl)c1; FCc1c[c]cc(Cl)c1 + [H]; 472.5
ethynyl: C#Cc1cccc(Cl)c1; C#Cc1c[c]cc(Cl)c1 + [H]; 473.4
carboxy: O=C(O)c1cccc(Cl)c1; O=C(O)c1c[c]cc(Cl)c1 + [H]; 474.2
methylsulfonyl: CS(=O)(=O)c1cccc(Cl)c1; CS(=O)(=O)c1c[c]cc(Cl)c1 + [H]; 474.5
trifluoromethyl: FC(F)(F)c1cccc(Cl)c1; FC(F)(F)c1c[c]cc(Cl)c1 + [H]; 475.1
nitro: O=[N+]([O-])c1cccc(Cl)c1; O=[N+]([O-])c1c[c]cc(Cl)c1 + [H]; 475.9